## Calculated vibrations (gas phase, harmonic)

### CN(C)[C@H]1C[C@@H](F)OC1=O, C6H10FNO2

Harmonic vibrations (cm^-1): 33, 88, 108, 184, 230, 244, 288, 339, 372, 400, 470, 523, 527, 616, 663, 738, 814, 881, 944, 1004, 1065, 1072, 1105, 1123, 1134, 1142, 1172, 1197, 1210, 1237, 1305, 1315, 1330, 1390, 1409, 1420, 1446, 1476, 1489, 1496, 1507, 1519, 1533, 1858, 2997, 3005, 3046, 3086, 3091, 3099, 3102, 3121, 3129, 3159
Zero-point energy: 432.1 kJ/mol
Entropy at 298.15 K (vibrations below 60 cm^-1 counted as 60): 405.1 J/(mol K)
Rotational constants (GHz): 2.400, 0.957, 0.825

### O=Cc1cccnc1-c1ccc([N+](=O)[O-])cc1, C12H8N2O3

Harmonic vibrations (cm^-1): 37, 50, 64, 72, 107, 163, 178, 235, 257, 288, 315, 358, 422, 446, 460, 476, 515, 554, 560, 629, 643, 689, 707, 759, 772, 800, 817, 852, 857, 869, 884, 985, 990, 1000, 1008, 1030, 1032, 1052, 1080, 1116, 1123, 1134, 1197, 1201, 1264, 1280, 1318, 1332, 1343, 1385, 1417, 1431, 1470, 1486, 1537, 1585, 1610, 1629, 1650, 1653, 1745, 2989, 3179, 3190, 3201, 3212, 3217, 3236, 3237
Zero-point energy: 474.8 kJ/mol
Entropy at 298.15 K (vibrations below 60 cm^-1 counted as 60): 490.3 J/(mol K)
Rotational constants (GHz): 1.135, 0.240, 0.207

### COCCNC(=O)[C@H](N)C(C)(C)C, C9H20N2O2

Harmonic vibrations (cm^-1): 22, 45, 54, 83, 108, 127, 196, 207, 222, 241, 260, 263, 278, 291, 296, 324, 333, 378, 383, 407, 424, 459, 543, 564, 632, 674, 720, 798, 829, 891, 912, 939, 953, 954, 961, 968, 1042, 1052, 1057, 1115, 1125, 1134, 1166, 1184, 1191, 1232, 1245, 1257, 1265, 1285, 1302, 1328, 1364, 1371, 1399, 1399, 1406, 1424, 1432, 1470, 1481, 1486, 1492, 1495, 1499, 1507, 1513, 1516, 1526, 1528, 1559, 1660, 1732, 2986, 2995, 3005, 3024, 3030, 3031, 3034, 3050, 3076, 3098, 3102, 3105, 3108, 3119, 3133, 3138, 3139, 3511, 3597, 3612
Zero-point energy: 776.8 kJ/mol
Entropy at 298.15 K (vibrations below 60 cm^-1 counted as 60): 518.5 J/(mol K)
Rotational constants (GHz): 1.107, 0.506, 0.446

### C1CN[C@H]2NCCC[C@@H]2NC1, C8H17N3

Harmonic vibrations (cm^-1): 102, 130, 210, 247, 296, 318, 341, 359, 392, 425, 475, 516, 529, 558, 609, 739, 783, 812, 818, 862, 877, 891, 918, 959, 970, 988, 1012, 1050, 1085, 1104, 1119, 1143, 1148, 1161, 1192, 1200, 1228, 1244, 1263, 1281, 1292, 1309, 1320, 1347, 1356, 1380, 1380, 1393, 1395, 1398, 1414, 1429, 1466, 1477, 1487, 1498, 1501, 1503, 1510, 1511, 1523, 2929, 2931, 2938, 2968, 3016, 3017, 3041, 3042, 3063, 3065, 3075, 3086, 3090, 3092, 3526, 3535, 3560
Zero-point energy: 683.2 kJ/mol
Entropy at 298.15 K (vibrations below 60 cm^-1 counted as 60): 392.9 J/(mol K)
Rotational constants (GHz): 2.007, 0.886, 0.675